Calculated bond lengths and angles (gas phase, atoms numbered as in the SMILES, hydrogens last):

**C[C@]1(C=O)OCSC[C@@]1(N)F**

bond: length (Å)
- C1-C2: 1.523
- C2-C3: 1.528
- C3=O4: 1.206
- C2-O5: 1.421
- O5-C6: 1.405
- C6-S7: 1.802
- S7-C8: 1.801
- C8-C9: 1.523
- C9-N10: 1.414
- C9-F11: 1.411
- C9-C2: 1.547

angle: value (degrees)
- C1-C2-C3: 109.6
- C1-C2-O5: 112.4
- C1-C2-C9: 112.5
- C3-C2-O5: 102.8
- C3-C2-C9: 107.6
- O5-C2-C9: 111.3
- C2-C3-O4: 123.1
- C2-O5-C6: 115.5
- O5-C6-S7: 112.6
- C6-S7-C8: 94.7
- S7-C8-C9: 113.1
- C8-C9-N10: 109.3
- C8-C9-F11: 106.8
- C8-C9-C2: 113.5

**C[C@]1(C=O)SCC[C@@H]1OCc1ccccc1NCn1cnnn1**

bond: length (Å)
- C1-C2: 1.519
- C2-C3: 1.513
- C3=O4: 1.209
- C2-S5: 1.824
- S5-C6: 1.831
- C6-C7: 1.518
- C7-C8: 1.522
- C8-O9: 1.406
- O9-C10: 1.430
- C10-C11: 1.495
- C11:C12: 1.388
- C12:C13: 1.391
- C13:C14: 1.387
- C14:C15: 1.392
- C15:C16: 1.395
- C16-N17: 1.400
- N17-C18: 1.424
- C18-N19: 1.468
- N19:C20: 1.341
- C20:N21: 1.314
- N21:N22: 1.360
- N22:N23: 1.290
- C8-C2: 1.545
- C16:C11: 1.408
- N23:N19: 1.345

angle: value (degrees)
- C1-C2-C3: 112.0
- C1-C2-S5: 112.5
- C1-C2-C8: 113.3
- C3-C2-S5: 108.6
- C3-C2-C8: 105.9
- S5-C2-C8: 104.0
- C2-C3-O4: 124.1
- C2-S5-C6: 95.1
- S5-C6-C7: 105.8
- C6-C7-C8: 104.9
- C7-C8-O9: 115.4
- C7-C8-C2: 107.2
- O9-C8-C2: 107.9
- C8-O9-C10: 114.0

**C[C@]1(CC(=O)c2ccc(Cl)c(O)c2)COC[C@@H](S)C1**

bond: length (Å)
- C1-C2: 1.528
- C2-C3: 1.531
- C3-C4: 1.515
- C4=O5: 1.214
- C4-C6: 1.500
- C6:C7: 1.398
- C7:C8: 1.384
- C8:C9: 1.390
- C9-Cl10: 1.731
- C9:C11: 1.393
- C11-O12: 1.351
- C11:C13: 1.391
- C2-C14: 1.532
- C14-O15: 1.417
- O15-C16: 1.412
- C16-C17: 1.521
- C17-S18: 1.812
- C17-C19: 1.521
- C19-C2: 1.540
- C13:C6: 1.392

angle: value (degrees)
- C1-C2-C3: 111.0
- C1-C2-C14: 110.6
- C1-C2-C19: 110.3
- C3-C2-C14: 110.8
- C3-C2-C19: 106.4
- C14-C2-C19: 107.7
- C2-C3-C4: 117.8
- C3-C4-O5: 122.7
- C3-C4-C6: 117.5
- O5-C4-C6: 119.8
- C4-C6-C7: 117.9
- C4-C6-C13: 122.1
- C7-C6-C13: 119.9
- C6-C7-C8: 120.0

**C[C@]1(CC(=O)c2ccnc(/C=N/O)n2)CCC[C@@H]1N**

bond: length (Å)
- C1-C2: 1.527
- C2-C3: 1.538
- C3-C4: 1.507
- C4=O5: 1.214
- C4-C6: 1.511
- C6:C7: 1.392
- C7:C8: 1.382
- C8:N9: 1.337
- N9:C10: 1.335
- C10-C11: 1.470
- C11=N12: 1.276
- N12-O13: 1.393
- C10:N14: 1.337
- C2-C15: 1.532
- C15-C16: 1.540
- C16-C17: 1.544
- C17-C18: 1.539
- C18-N19: 1.458
- C18-C2: 1.538
- N14:C6: 1.329

angle: value (degrees)
- C1-C2-C3: 110.5
- C1-C2-C15: 110.5
- C1-C2-C18: 111.4
- C3-C2-C15: 110.7
- C3-C2-C18: 112.4
- C15-C2-C18: 101.0
- C2-C3-C4: 113.9
- C3-C4-O5: 122.7
- C3-C4-C6: 118.6
- O5-C4-C6: 118.7
- C4-C6-C7: 119.6
- C4-C6-N14: 118.1
- C7-C6-N14: 122.2
- C6-C7-C8: 116.5

**C[C@]1(CC(=O)c2ccnc(/C=N\O)n2)CCC[C@@H]1N**

bond: length (Å)
- C1-C2: 1.528
- C2-C3: 1.538
- C3-C4: 1.506
- C4=O5: 1.213
- C4-C6: 1.513
- C6:C7: 1.393
- C7:C8: 1.380
- C8:N9: 1.338
- N9:C10: 1.339
- C10-C11: 1.465
- C11=N12: 1.289
- N12-O13: 1.362
- C10:N14: 1.341
- C2-C15: 1.532
- C15-C16: 1.541
- C16-C17: 1.545
- C17-C18: 1.538
- C18-N19: 1.458
- C18-C2: 1.538
- N14:C6: 1.329

angle: value (degrees)
- C1-C2-C3: 110.6
- C1-C2-C15: 110.4
- C1-C2-C18: 111.4
- C3-C2-C15: 110.8
- C3-C2-C18: 112.4
- C15-C2-C18: 101.0
- C2-C3-C4: 113.6
- C3-C4-O5: 122.7
- C3-C4-C6: 118.9
- O5-C4-C6: 118.3
- C4-C6-C7: 119.1
- C4-C6-N14: 118.6
- C7-C6-N14: 122.3
- C6-C7-C8: 116.7

**C[C@]1(C[C@H](Cn2ccnn2)S(N)(=O)=O)CS1**

bond: length (Å)
- C1-C2: 1.508
- C2-C3: 1.516
- C3-C4: 1.530
- C4-C5: 1.531
- C5-N6: 1.447
- N6:C7: 1.350
- C7:C8: 1.371
- C8:N9: 1.360
- N9:N10: 1.303
- C4-S11: 1.794
- S11-N12: 1.629
- S11=O13: 1.428
- S11=O14: 1.433
- C2-C15: 1.484
- C15-S16: 1.813
- S16-C2: 1.825
- N10:N6: 1.344

angle: value (degrees)
- C1-C2-C3: 116.2
- C1-C2-C15: 118.2
- C1-C2-S16: 115.0
- C3-C2-C15: 114.6
- C3-C2-S16: 117.8
- C15-C2-S16: 65.5
- C2-C3-C4: 117.5
- C3-C4-C5: 112.4
- C3-C4-S11: 113.7
- C5-C4-S11: 111.2
- C4-C5-N6: 114.7
- C5-N6-C7: 128.9
- C5-N6-N10: 120.2
- C7-N6-N10: 110.9